# Computed isomers (gas phase, 298.15 K, from a machine-learned potential, ±1.1 kJ/mol)

## C17H27O4PS

| isomer | relative enthalpy (kJ/mol) |
| --- | --- |
| COCC[C@H]1CC[C@H](C(=O)Oc2sccc2C)[C@@H](P(C)C)OC1 | 2 |
| COCC[C@H]1CC[C@@H](C(=O)Oc2sccc2C)[C@@H](P(C)C)OC1 | 2 |
| COCC[C@H]1CC[C@@H](C(=O)Oc2sccc2C)[C@H](P(C)C)OC1 | 0 |
| COCC[C@H]1CC[C@H](C(=O)Oc2sccc2C)[C@H](P(C)C)OC1 | 4 |

## C8H12N4O3S

| isomer | relative enthalpy (kJ/mol) |
| --- | --- |
| CC[C@H]1C[C@@]1(/N=N/c1cnco1)S(N)(=O)=O | 1 |
| CC[C@H]1C[C@]1(/N=N/c1cnco1)S(N)(=O)=O | 0 |

## C12H15NO

| isomer | relative enthalpy (kJ/mol) |
| --- | --- |
| C=C[C@H](N/C=C/c1ccco1)C(=C)C | 6 |
| C=C[C@H](N/C=C\c1ccco1)C(=C)C | 0 |